## Geometry and vibrations (computed, gas phase, Å, at the energy minimum)

### CC(=O)[C@H]1CC[C@H](C(C)(C)C)[C@@H]1S(C)(=O)=O, C12H22O3S

Harmonic vibrations (cm^-1): 39, 46, 67, 103, 107, 120, 147, 158, 188, 200, 210, 223, 248, 258, 266, 275, 290, 295, 338, 352, 364, 387, 428, 462, 480, 511, 527, 549, 575, 611, 643, 719, 770, 807, 843, 885, 902, 948, 949, 955, 964, 968, 977, 981, 993, 997, 1036, 1045, 1048, 1071, 1117, 1139, 1153, 1176, 1205, 1211, 1226, 1243, 1264, 1295, 1300, 1315, 1326, 1340, 1354, 1357, 1364, 1384, 1394, 1399, 1402, 1409, 1437, 1457, 1465, 1472, 1485, 1487, 1490, 1497, 1501, 1510, 1514, 1523, 1532, 1764, 2970, 3023, 3026, 3033, 3039, 3041, 3047, 3063, 3065, 3090, 3092, 3100, 3102, 3110, 3112, 3117, 3128, 3147, 3165, 3166, 3168, 3182
Zero-point energy: 8.977 eV
Entropy at 298.15 K (vibrations below 60 cm^-1 counted as 60): 562.1 J/(mol K)
Rotational constants (GHz): 0.650, 0.412, 0.322

38
CC(=O)[C@H]1CC[C@H](C(C)(C)C)[C@@H]1S(C)(=O)=O
C 1.1532 1.1777 -2.4795
H -0.6018 2.0024 2.8975
H -1.5902 0.2014 0.3542
C 0.0521 -0.4127 1.6600
C -0.5034 0.2785 0.3907
H -1.3678 -1.9644 4.4275
C -1.0245 -0.9565 2.5783
H 1.9825 -1.7190 -0.7872
C -1.2388 0.4240 -2.6591
O 1.1967 2.2626 0.7640
H 1.8843 -1.6032 1.8775
O -2.2016 -0.7265 2.4012
H -0.1616 -2.7389 3.3792
C 1.4924 -0.9538 -0.1895
H 0.6233 0.3077 2.2526
H 1.1776 1.4033 -3.5470
H -2.1115 2.1159 1.9383
H 0.2747 -1.2841 4.2554
O -0.8746 2.7492 -0.5125
H -1.9314 -0.4074 -2.5070
H 1.6460 -1.4354 -2.9419
H 2.1649 0.9066 -2.1769
C -1.0803 2.4453 2.0302
H -1.5961 1.2868 -2.1032
H 0.5687 -2.4417 1.0540
C 1.0633 -1.4748 1.1751
H 2.1701 -0.1064 -0.0765
S -0.2070 2.0393 0.5418
H -0.4662 -1.3965 -0.8337
H 0.8682 2.0855 -1.9577
H -0.0245 -2.0182 -2.9787
H 0.5386 -0.8535 -4.1783
H -1.0279 3.5304 2.0864
C -0.5458 -1.7855 3.7421
H -1.2524 0.6765 -3.7202
C 0.1767 0.0258 -2.2394
C 0.6128 -1.1449 -3.1303
C 0.1615 -0.4956 -0.7877

### CC(=O)[C@H]1CC[C@@H](C(C)(C)C)[C@@H]1S(C)(=O)=O, C12H22O3S

Harmonic vibrations (cm^-1): 40, 49, 49, 66, 114, 119, 121, 177, 203, 208, 215, 235, 244, 252, 272, 286, 292, 319, 332, 352, 362, 391, 423, 464, 468, 520, 528, 544, 574, 619, 663, 722, 780, 834, 842, 869, 908, 945, 950, 951, 962, 965, 968, 979, 985, 998, 1017, 1042, 1051, 1095, 1104, 1138, 1165, 1174, 1199, 1215, 1216, 1251, 1257, 1269, 1296, 1313, 1327, 1343, 1353, 1355, 1362, 1377, 1391, 1403, 1405, 1409, 1437, 1453, 1462, 1473, 1484, 1485, 1489, 1492, 1493, 1509, 1518, 1518, 1525, 1763, 3022, 3028, 3030, 3036, 3045, 3047, 3057, 3061, 3064, 3096, 3101, 3102, 3105, 3107, 3110, 3112, 3116, 3122, 3125, 3165, 3169, 3180
Zero-point energy: 8.976 eV
Entropy at 298.15 K (vibrations below 60 cm^-1 counted as 60): 564.8 J/(mol K)
Rotational constants (GHz): 0.566, 0.455, 0.333

38
CC(=O)[C@H]1CC[C@@H](C(C)(C)C)[C@@H]1S(C)(=O)=O
O -2.5302 -0.9022 -1.7087
H -0.2276 -1.4727 -3.2587
H 1.8139 -1.2757 2.0759
H 4.2134 -1.7552 -1.1747
C 1.2643 -0.5994 1.4233
H 3.3044 -2.7124 0.0298
H 0.1906 3.4900 0.3691
H 3.8657 -1.1011 0.4387
H 0.0138 0.1948 -1.2783
H -2.8449 1.8288 1.7798
H 0.9444 2.0372 -0.2758
C -0.5412 -2.2934 -2.6206
O -1.6209 -2.7226 -0.2922
O 2.1319 -0.5785 -1.9716
H 0.3131 -2.8759 -2.2882
H 0.8512 2.2919 1.4747
C 2.1963 -1.1172 -0.8867
H 0.7822 -2.2790 0.1858
H -1.3628 2.1191 2.6957
C 3.4805 -1.7162 -0.3754
H -1.2588 -2.9320 -3.1303
C 1.0010 -1.2161 0.0381
C -1.0507 1.7386 0.5629
C -0.1361 -0.2858 1.9383
C 0.3173 2.4191 0.5323
H -0.5898 -1.2035 2.3148
C -0.2519 -0.5008 -0.4834
H -2.7793 1.5850 -0.7471
H -1.9935 3.3665 1.6274
C -1.8573 2.2904 1.7402
C -1.8108 2.0828 -0.7187
H 1.8512 0.3139 1.3161
H -1.2668 1.7895 -1.6161
H -1.9695 3.1608 -0.7691
S -1.4037 -1.6460 -1.2217
H -1.9707 -0.1591 0.8028
C -0.9429 0.2016 0.7181
H -0.1256 0.4346 2.7536